Computed acidities of CC(C)OC(=O)CSc1nc2ccc(NN)nc2cc1NOC#N (gas phase, 298.15 K, machine-learned potential, ±0.03 eV)

ion formed: atom; deprotonation enthalpy (eV)
CC(C)OC(=O)CSc1nc2ccc(NN)nc2cc1[N-]OC#N: N; 13.780
CC(C)OC(=O)CSc1nc2ccc([N-]N)nc2cc1NOC#N: N; 14.353
CC(C)OC(=O)[CH-]Sc1nc2ccc(NN)nc2cc1NOC#N: C; 15.123